Computed positions (Å) and forces (kcal/mol/Å, ±0.2), distorted molecules. Atoms in the order of the SMILES, hydrogens last

**COC(CC(F)(F)F)(OC)OC(C)=O**

Energy above the relaxed shape: 126.7 kcal/mol

atom	x (Å)	y (Å)	z (Å)	Fx (kcal/mol/Å)	Fy (kcal/mol/Å)	Fz (kcal/mol/Å)
C1	-1.512	0.536	-2.072	113.4	31.7	35.4
O2	-0.681	-0.484	-1.438	12.9	14.4	-3.7
C3	0.212	-0.033	-0.454	-63.9	-1.9	53.0
C4	0.805	-1.298	0.093	59.4	-25.2	21.9
C5	1.779	-1.153	1.381	-135.1	55.4	-29.5
F6	2.748	-0.365	1.121	42.4	39.0	2.7
F7	1.022	-0.674	2.493	26.5	-0.7	-36.2
F8	2.204	-2.258	1.766	38.7	-90.7	21.6
O9	1.154	0.857	-0.765	-54.9	54.2	43.1
C10	1.980	0.562	-1.757	-117.5	-2.3	-143.8
O11	-0.598	0.749	0.615	17.5	-78.6	-59.6
C12	-1.630	-0.091	1.201	133.1	503.9	35.9
C13	-2.219	0.758	2.158	85.0	229.0	26.1
O14	-1.890	-1.094	1.226	-95.7	-545.6	-55.4
H15	-0.819	1.416	-2.278	-23.8	-19.8	0.8
H16	-2.195	0.836	-1.366	-47.2	14.5	24.1
H17	-1.814	0.126	-2.951	-30.3	-24.7	-50.5
H18	0.047	-2.007	0.371	-4.6	-5.7	-2.7
H19	1.484	-1.744	-0.724	-25.5	11.8	27.3
H20	2.693	0.013	-1.445	122.2	-91.9	40.3
H21	2.302	1.446	-2.169	23.6	44.9	-20.9
H22	1.369	-0.006	-2.685	38.3	27.9	52.3
H23	-2.916	0.594	2.823	-95.3	-53.4	56.4
H24	-1.418	1.206	2.934	-18.3	-34.2	-39.6
H25	-2.412	1.873	1.798	-0.9	-52.1	1.1

**C=C(C)C(C[C@@H]1CO1)(OC)OC**

Energy above the relaxed shape: 46.4 kcal/mol

atom	x (Å)	y (Å)	z (Å)	Fx (kcal/mol/Å)	Fy (kcal/mol/Å)	Fz (kcal/mol/Å)
C1	2.035	1.265	0.179	-54.1	-88.4	-50.4
C2	1.280	0.205	-0.406	36.4	94.5	79.6
C3	1.621	-0.297	-1.708	-19.7	-45.0	5.3
C4	0.052	-0.350	0.293	82.0	-0.3	80.1
C5	-1.145	-0.212	-0.517	-82.4	-2.8	39.7
C6	-1.605	1.201	-0.747	57.5	24.9	21.5
C7	-2.423	1.596	-1.837	21.5	-73.3	-39.1
O8	-0.992	1.764	-1.967	-24.8	7.5	11.6
O9	0.329	-1.761	0.605	-174.3	57.6	-108.2
C10	1.359	-2.092	1.256	155.1	32.1	70.0
O11	-0.008	0.336	1.624	-36.4	-38.3	-38.3
C12	-1.128	-0.192	2.451	52.7	65.6	3.9
H13	2.876	1.636	-0.363	8.6	6.1	-2.5
H14	1.773	1.594	1.140	-3.1	14.1	21.5
H15	2.536	0.070	-1.977	51.9	26.0	-22.8
H16	0.870	-0.016	-2.389	-18.7	4.6	-28.0
H17	1.731	-1.379	-1.693	-6.0	-6.1	-2.4
H18	-1.069	-0.754	-1.400	10.8	-13.5	-43.6
H19	-2.010	-0.736	-0.039	14.6	4.7	3.9
H20	-1.497	1.941	0.079	-2.7	-22.8	-9.5
H21	-2.789	0.764	-2.449	-1.1	8.3	0.1
H22	-3.037	2.408	-1.827	-28.5	54.1	4.1
H23	2.324	-1.760	0.669	-25.4	-20.3	30.5
H24	1.320	-3.129	1.402	8.6	-36.8	2.8
H25	1.407	-1.614	2.285	5.1	-8.3	-19.9
H26	-0.789	0.264	3.421	-21.4	-24.2	-14.0
H27	-1.215	-1.243	2.404	6.2	-26.6	5.4
H28	-2.046	0.256	2.122	-12.5	6.8	-1.0

**O=C(O)C(=O)/C=C\CO**

Energy above the relaxed shape: 88.8 kcal/mol

atom	x (Å)	y (Å)	z (Å)	Fx (kcal/mol/Å)	Fy (kcal/mol/Å)	Fz (kcal/mol/Å)
O1	-0.807	-2.116	2.424	-154.7	30.7	335.7
C2	-0.378	-2.190	1.450	170.3	-46.1	-331.0
O3	0.039	-3.418	0.853	-67.8	-4.1	133.8
C4	-0.058	-0.983	0.431	-68.5	-7.1	79.4
O5	0.263	-1.359	-0.645	32.0	9.7	-63.1
C6	-0.531	0.371	0.886	35.3	2.7	-21.5
C7	-0.254	1.447	0.025	-75.8	-143.3	195.9
C8	0.258	1.316	-1.167	111.7	131.6	-110.1
O9	0.257	2.936	-1.607	38.0	-90.7	-59.7
H10	0.385	-3.085	0.123	61.9	34.3	-135.0
H11	-0.907	0.448	1.952	11.2	2.3	-39.0
H12	-0.513	2.266	0.495	-23.4	109.4	30.6
H13	-0.236	0.800	-1.846	-61.2	-49.5	-73.4
H14	1.263	0.943	-1.193	18.7	2.2	0.4
H15	0.688	2.825	-2.542	-27.7	18.0	56.9